## Proton affinities (computed, gas phase, 298.15 K, ±0.5 kcal/mol)

### CCCOS(=O)(=O)O

| ion formed | atom | proton affinity (kcal/mol) |
| --- | --- | --- |
| CCCOS(=O)(O)=[OH+] | O | 182.3 |
| CCC[OH+]S(=O)(=O)O | O | 169.9 |
| CCCOS(=O)(=O)[OH2+] | O | 166.9 |

### CN(C)COS(=O)(=O)O

| ion formed | atom | proton affinity (kcal/mol) |
| --- | --- | --- |
| C[NH+](C)COS(=O)(=O)O | N | 215.4 |

### COC(=O)COS(=O)(=O)O

| ion formed | atom | proton affinity (kcal/mol) |
| --- | --- | --- |
| COC(=[OH+])COS(=O)(=O)O | O | 192.4 |
| C[OH+]C(=O)COS(=O)(=O)O | O | 177.3 |

### COCCOS(=O)(=O)O

| ion formed | atom | proton affinity (kcal/mol) |
| --- | --- | --- |
| C[OH+]CCOS(=O)(=O)O | O | 196.5 |

### CS(=O)COS(=O)(=O)O

| ion formed | atom | proton affinity (kcal/mol) |
| --- | --- | --- |
| CS(=[OH+])COS(=O)(=O)O | O | 198.7 |

### Cc1ccc(COS(=O)(=O)O)cc1

| ion formed | atom | proton affinity (kcal/mol) |
| --- | --- | --- |
| Cc1ccc(COS(=O)(O)=[OH+])cc1 | O | 188.8 |
| Cc1ccc(C[OH+]S(=O)(=O)O)cc1 | O | 175.7 |
| Cc1ccc(COS(=O)(=O)[OH2+])cc1 | O | 175.2 |